## Enthalpies of isomers (computed, gas phase, 298.15 K, from a machine-learned potential, ±0.012 eV)

### C9H13NO

isomer                         enthalpy above the lowest of these (eV)
CC(=O)[C@@H]1CCC[C@H](C#N)C1   0.044
CC(=O)[C@@H]1CCC[C@@H](C#N)C1  0.000

### C13H10F3N

isomer                           enthalpy above the lowest of these (eV)
CC#C/C=C\C=N/c1ccc(C(F)(F)F)cc1  0.112
CC#C/C=C/C=N\c1ccc(C(F)(F)F)cc1  0.101
CC#C/C=C/C=N/c1ccc(C(F)(F)F)cc1  0.000
CC#C/C=C\C=N\c1ccc(C(F)(F)F)cc1  0.000

### C16H15N3O5

isomer                                          enthalpy above the lowest of these (eV)
CO[C@@H](C)OC#Cc1cc(C(=O)O/C=N/O)c2ccnc(N)c2c1  0.076
CO[C@@H](C)OC#Cc1cc(C(=O)O/C=N\O)c2ccnc(N)c2c1  0.000